# Conformers of C=C[C@H](OC)OC/C=C/OC, computed (isolated molecules, atoms numbered as in the SMILES, hydrogens last, ±0.4 kJ/mol)

| conformer | shape | relative energy (kJ/mol) |
| --- | --- | --- |
| 1 | C1-C2-C3-O4 133°; C2-C3-O4-C5 -63°; C2-C3-O6-C7 -170°; C3-O6-C7-C8 -178°; O6-C7-C8-C9 -115° | 0.0 |
| 2 | C1-C2-C3-O4 -129°; C2-C3-O4-C5 173°; C2-C3-O6-C7 -81°; C3-O6-C7-C8 -74°; O6-C7-C8-C9 118° | 2.4 |
| 3 | C1-C2-C3-O4 146°; C2-C3-O4-C5 169°; C2-C3-O6-C7 70°; C3-O6-C7-C8 -161°; O6-C7-C8-C9 118° | 2.9 |
| 4 | C1-C2-C3-O4 -139°; C2-C3-O4-C5 173°; C2-C3-O6-C7 57°; C3-O6-C7-C8 174°; O6-C7-C8-C9 -115° | 3.4 |
| 5 | C1-C2-C3-O4 133°; C2-C3-O4-C5 -64°; C2-C3-O6-C7 -169°; C3-O6-C7-C8 -177°; O6-C7-C8-C9 3° | 3.5 |